Tautomeric equilibria, computed (gas phase, 298.15 K, machine-learned potential, ±0.4 kcal/mol)

tautomer A	tautomer B	ΔH (A to B) (kcal/mol)	ΔG (A to B) (kcal/mol)
OB(O)c1cc[nH]n1	OB(O)c1ccn[nH]1	0.0	-0.2
OB(O)c1ccn[nH]1	OB(O)c1cc[nH]n1	0.0	0.2
OCCc1cc(S)[nH]n1	OCCc1cc(S)n[nH]1	0.2	-0.2
OCCc1cc(S)[nH]n1	OCCc1cc(=S)[nH][nH]1	10.3	10.6
OCCc1cc(S)[nH]n1	OCCC1=NNC(=S)C1	7.1	7.3
OCCc1cc(S)[nH]n1	OCCC1=NN=C(S)C1	15.4	15.5
OCCc1cc[nH]n1	OCCc1ccn[nH]1	0.7	0.3
OCc1cc(C(F)(F)F)[nH]n1	OCc1cc(C(F)(F)F)n[nH]1	-1.5	-1.3
OCc1cc(O)[nH]n1	O=c1cc(CO)[nH][nH]1	3.1	3.6
OCc1cc(O)[nH]n1	OCC1=NN=C(O)C1	11.1	11.4
OCc1cc(O)[nH]n1	OCc1cc(O)n[nH]1	-3.1	-2.8
OCc1cc(O)[nH]n1	O=C1CC(CO)=NN1	-3.1	-3.3